Bond dissociation enthalpy by substituent, computed (gas phase, 298.15 K, machine-learned potential, ±0.6 kcal/mol)

substituent: molecule | product | bond dissociation enthalpy (kcal/mol)
ethynyl: C#CCS(=O)(=O)NCS | C#C[CH2] + O=[S](=O)NCS | 62.3
hydroxymethyl: O=S(=O)(CCO)NCS | O=[S](=O)NCS + [CH2]CO | 77.5
vinyl: C=CCS(=O)(=O)NCS | [CH2]C=C + O=[S](=O)NCS | 61.8
ethyl: CCCS(=O)(=O)NCS | [CH2]CC + O=[S](=O)NCS | 76.3
amino: NCS(=O)(=O)NCS | [CH2]N + O=[S](=O)NCS | 70.3
methoxycarbonyl: COC(=O)CS(=O)(=O)NCS | [CH2]C(=O)OC + O=[S](=O)NCS | 70.2
methyl: CCS(=O)(=O)NCS | [CH2]C + O=[S](=O)NCS | 76.2
H: CS(=O)(=O)NCS | [CH3] + O=[S](=O)NCS | 76.1

acetyl: CC(=O)COC(=O)c1cccc(C2CC2)c1 | CC(=O)COC(=O)c1cc[c]c(C2CC2)c1 + [H] | 112.4
nitro: O=C(OC[N+](=O)[O-])c1cccc(C2CC2)c1 | O=C(OC[N+](=O)[O-])c1cc[c]c(C2CC2)c1 + [H] | 112.5
dimethylamino: CN(C)COC(=O)c1cccc(C2CC2)c1 | CN(C)COC(=O)c1cc[c]c(C2CC2)c1 + [H] | 112.2
ethyl: CCCOC(=O)c1cccc(C2CC2)c1 | CCCOC(=O)c1cc[c]c(C2CC2)c1 + [H] | 112.9
hydroxymethyl: O=C(OCCO)c1cccc(C2CC2)c1 | O=C(OCCO)c1cc[c]c(C2CC2)c1 + [H] | 112.4
methyl: CCOC(=O)c1cccc(C2CC2)c1 | CCOC(=O)c1cc[c]c(C2CC2)c1 + [H] | 112.2
bromo: O=C(OCBr)c1cccc(C2CC2)c1 | O=C(OCBr)c1cc[c]c(C2CC2)c1 + [H] | 113.1
H: COC(=O)c1cccc(C2CC2)c1 | COC(=O)c1cc[c]c(C2CC2)c1 + [H] | 112.4

trifluoromethyl: NC(=O)N1CCC(C(F)(F)F)CC1 | NC(=O)N1[CH]CC(C(F)(F)F)CC1 + [H] | 94.1
ethynyl: C#CC1CCN(C(N)=O)CC1 | C#CC1C[CH]N(C(N)=O)CC1 + [H] | 92.0
methoxy: COC1CCN(C(N)=O)CC1 | COC1C[CH]N(C(N)=O)CC1 + [H] | 91.3
chloro: NC(=O)N1CCC(Cl)CC1 | NC(=O)N1[CH]CC(Cl)CC1 + [H] | 94.2
hydroxy: NC(=O)N1CCC(O)CC1 | NC(=O)N1[CH]CC(O)CC1 + [H] | 92.8
methylthio: CSC1CCN(C(N)=O)CC1 | CSC1C[CH]N(C(N)=O)CC1 + [H] | 91.4
dimethylamino: CN(C)C1CCN(C(N)=O)CC1 | CN(C)C1C[CH]N(C(N)=O)CC1 + [H] | 91.6
isopropyl: CC(C)C1CCN(C(N)=O)CC1 | CC(C)C1C[CH]N(C(N)=O)CC1 + [H] | 92.2